Isomers of C11H12N2O4 (computed, gas phase, 298.15 K, from a machine-learned potential, ±1.1 kJ/mol)

| isomer | relative enthalpy (kJ/mol) |
| --- | --- |
| CC(=O)NCC(=O)O/N=C/Oc1ccccc1 | 0.0 |
| CC(=O)NCC(=O)O/N=C\Oc1ccccc1 | 0.3 |